Conformers of O=C(CCCCN1CCCC1)[C@H]1CCC[C@@H](CCO)C1, calculated (isolated molecules, atoms numbered as in the SMILES, hydrogens last, ±0.004 eV):

conformer,shape,energy above the lowest (eV)
1,O1-C2-C3-C4 24°; C2-C3-C4-C5 58°; C3-C4-C5-C6 53°; C4-C5-C6-N7 -79°; C5-C6-N7-C8 171°; C2 on C12 equatorial; C17 on C16 equatorial,0.000
2,O1-C2-C3-C4 6°; C2-C3-C4-C5 172°; C3-C4-C5-C6 61°; C4-C5-C6-N7 168°; C5-C6-N7-C8 64°; C2 on C12 equatorial; C17 on C16 equatorial,0.109
3,O1-C2-C3-C4 72°; C2-C3-C4-C5 60°; C3-C4-C5-C6 176°; C4-C5-C6-N7 174°; C5-C6-N7-C8 -66°; C2 on C12 equatorial; C17 on C16 equatorial,0.139
4,O1-C2-C3-C4 19°; C2-C3-C4-C5 58°; C3-C4-C5-C6 49°; C4-C5-C6-N7 -79°; C5-C6-N7-C8 171°,0.165
5,O1-C2-C3-C4 17°; C2-C3-C4-C5 65°; C3-C4-C5-C6 56°; C4-C5-C6-N7 51°; C5-C6-N7-C8 65°,0.230